Calculated electron affinities of radicals (isolated molecules, 298.15 K, from a machine-learned potential, ±2 kJ/mol):

radical: anion; electron affinity (kJ/mol)
- O=C1CCC(F)C[C]1F: O=C1CCC(F)C[C-]1F; 181.9
- O=C1[CH]CC(F)CC1F: O=C1[CH-]CC(F)CC1F; 212.8
- CSc1cc(C[O])no1: CSc1cc(C[O-])no1; 230.4